Deprotonation enthalpies of C=CC=C(C(=O)C(F)(F)F)S(C)(=O)=O, calculated (isolated molecules, 298.15 K, from a machine-learned potential, ±0.6 kcal/mol)

ion formed: atom | deprotonation enthalpy (kcal/mol)
C=CC=C(C(=O)C(F)(F)F)S([CH2-])(=O)=O: C | 351.2